# Computed effects of one substituent (isolated molecules, 298.15 K, ±0.5 kcal/mol)

## Bond dissociation enthalpy

substituent,molecule,product,bond dissociation enthalpy (kcal/mol)
nitro,C=Cc1c[nH]c2cc([N+](=O)[O-])ccc12,C=CC1=C[N]c2cc([N+](=O)[O-])ccc21 + [H],87.8
ethyl,C=Cc1c[nH]c2cc(CC)ccc12,C=CC1=C[N]c2cc(CC)ccc21 + [H],85.5
cyclopropyl,C=Cc1c[nH]c2cc(C3CC3)ccc12,C=CC1=C[N]c2cc(C3CC3)ccc21 + [H],84.8
formyl,C=Cc1c[nH]c2cc(C=O)ccc12,C=CC1=C[N]c2cc(C=O)ccc21 + [H],86.9
hydroxymethyl,C=Cc1c[nH]c2cc(CO)ccc12,C=CC1=C[N]c2cc(CO)ccc21 + [H],86.5
bromo,C=Cc1c[nH]c2cc(Br)ccc12,C=CC1=C[N]c2cc(Br)ccc21 + [H],86.1
hydroxy,C=Cc1c[nH]c2cc(O)ccc12,C=CC1=C[N]c2cc(O)ccc21 + [H],84.5
amino,C=Cc1c[nH]c2cc(N)ccc12,C=CC1=C[N]c2cc(N)ccc21 + [H],83.1
acetoxy,C=Cc1c[nH]c2cc(OC(C)=O)ccc12,C=CC1=C[N]c2cc(OC(C)=O)ccc21 + [H],85.9
aminomethyl,C=Cc1c[nH]c2cc(CN)ccc12,C=CC1=C[N]c2cc(CN)ccc21 + [H],85.9
methyl,C=Cc1c[nH]c2cc(C)ccc12,C=CC1=C[N]c2cc(C)ccc21 + [H],85.5
isopropyl,C=Cc1c[nH]c2cc(C(C)C)ccc12,C=CC1=C[N]c2cc(C(C)C)ccc21 + [H],85.5
mercapto,C=Cc1c[nH]c2cc(S)ccc12,C=CC1=C[N]c2cc(S)ccc21 + [H],85.1
methoxy,C=Cc1c[nH]c2cc(OC)ccc12,C=CC1=C[N]c2cc(OC)ccc21 + [H],84.4
phenyl,C=Cc1c[nH]c2cc(-c3ccccc3)ccc12,C=CC1=C[N]c2cc(-c3ccccc3)ccc21 + [H],85.5
carbamoyl,C=Cc1c[nH]c2cc(C(N)=O)ccc12,C=CC1=C[N]c2cc(C(N)=O)ccc21 + [H],87.0
trifluoromethyl,C=Cc1c[nH]c2cc(C(F)(F)F)ccc12,C=CC1=C[N]c2cc(C(F)(F)F)ccc21 + [H],87.3
acetyl,C=Cc1c[nH]c2cc(C(C)=O)ccc12,C=CC1=C[N]c2cc(C(C)=O)ccc21 + [H],87.3
carboxy,C=Cc1c[nH]c2cc(C(=O)O)ccc12,C=CC1=C[N]c2cc(C(=O)O)ccc21 + [H],87.4
methylsulfonyl,C=Cc1c[nH]c2cc(S(C)(=O)=O)ccc12,C=CC1=C[N]c2cc(S(C)(=O)=O)ccc21 + [H],87.8
dimethylamino,C=Cc1c[nH]c2cc(N(C)C)ccc12,C=CC1=C[N]c2cc(N(C)C)ccc21 + [H],82.5
benzyl,C=Cc1c[nH]c2cc(Cc3ccccc3)ccc12,C=CC1=C[N]c2cc(Cc3ccccc3)ccc21 + [H],85.7
acetamido,C=Cc1c[nH]c2cc(NC(C)=O)ccc12,C=CC1=C[N]c2cc(NC(C)=O)ccc21 + [H],85.7
H,C=Cc1c[nH]c2ccccc12,C=CC1=C[N]c2ccccc21 + [H],86.0
ethynyl,C#Cc1ccc2c(C=C)c[nH]c2c1,C#Cc1ccc2c(c1)[N]C=C2C=C + [H],86.0
methoxycarbonyl,C=Cc1c[nH]c2cc(C(=O)OC)ccc12,C=CC1=C[N]c2cc(C(=O)OC)ccc21 + [H],87.0
fluoro,C=Cc1c[nH]c2cc(F)ccc12,C=CC1=C[N]c2cc(F)ccc21 + [H],85.7
vinyl,C=Cc1ccc2c(C=C)c[nH]c2c1,C=CC1=C[N]c2cc(C=C)ccc21 + [H],85.5
chloro,C=Cc1c[nH]c2cc(Cl)ccc12,C=CC1=C[N]c2cc(Cl)ccc21 + [H],86.0
tert-butyl,C=Cc1c[nH]c2cc(C(C)(C)C)ccc12,C=CC1=C[N]c2cc(C(C)(C)C)ccc21 + [H],85.8
cyano,C=Cc1c[nH]c2cc(C#N)ccc12,C=CC1=C[N]c2cc(C#N)ccc21 + [H],87.2
methylthio,C=Cc1c[nH]c2cc(SC)ccc12,C=CC1=C[N]c2cc(SC)ccc21 + [H],84.2

substituent,molecule,product,bond dissociation enthalpy (kcal/mol)
nitro,NC(C(=O)NCO)[N+](=O)[O-],N[CH][N+](=O)[O-] + O=[C]NCO,72.0
carboxy,NC(C(=O)O)C(=O)NCO,N[CH]C(=O)O + O=[C]NCO,72.8
formyl,NC(C=O)C(=O)NCO,N[CH]C=O + O=[C]NCO,66.9
tert-butyl,CC(C)(C)C(N)C(=O)NCO,CC(C)(C)[CH]N + O=[C]NCO,83.3
phenyl,NC(C(=O)NCO)c1ccccc1,N[CH]c1ccccc1 + O=[C]NCO,71.8
ethyl,CCC(N)C(=O)NCO,CC[CH]N + O=[C]NCO,84.3
carbamoyl,NC(=O)C(N)C(=O)NCO,N[CH]C(N)=O + O=[C]NCO,77.0
isopropyl,CC(C)C(N)C(=O)NCO,CC(C)[CH]N + O=[C]NCO,84.6
acetoxy,CC(=O)OC(N)C(=O)NCO,CC(=O)O[CH]N + O=[C]NCO,85.3
bromo,NC(Br)C(=O)NCO,N[CH]Br + O=[C]NCO,85.2
hydroxymethyl,NC(CO)C(=O)NCO,N[CH]CO + O=[C]NCO,85.8
dimethylamino,CN(C)C(N)C(=O)NCO,CN(C)[CH]N + O=[C]NCO,84.7
acetamido,CC(=O)NC(N)C(=O)NCO,CC(=O)N[CH]N + O=[C]NCO,87.5
aminomethyl,NCC(N)C(=O)NCO,N[CH]CN + O=[C]NCO,84.2
mercapto,NC(S)C(=O)NCO,N[CH]S + O=[C]NCO,80.2
cyclopropyl,NC(C(=O)NCO)C1CC1,N[CH]C1CC1 + O=[C]NCO,83.6
fluoro,NC(F)C(=O)NCO,N[CH]F + O=[C]NCO,86.8
2-hydroxyethyl,NC(CCO)C(=O)NCO,N[CH]CCO + O=[C]NCO,84.6
methyl,CC(N)C(=O)NCO,C[CH]N + O=[C]NCO,84.1
cyano,N#CC(N)C(=O)NCO,N#C[CH]N + O=[C]NCO,70.8
methoxy,COC(N)C(=O)NCO,CO[CH]N + O=[C]NCO,84.9
hydroxy,NC(O)C(=O)NCO,N[CH]O + O=[C]NCO,88.6
ethynyl,C#CC(N)C(=O)NCO,C#C[CH]N + O=[C]NCO,70.5
amino,NC(N)C(=O)NCO,N[CH]N + O=[C]NCO,84.5
H,NCC(=O)NCO,[CH2]N + O=[C]NCO,83.9
methylthio,CSC(N)C(=O)NCO,CS[CH]N + O=[C]NCO,80.5
methylsulfonyl,CS(=O)(=O)C(N)C(=O)NCO,CS(=O)(=O)[CH]N + O=[C]NCO,80.2
methoxycarbonyl,COC(=O)C(N)C(=O)NCO,COC(=O)[CH]N + O=[C]NCO,70.2
benzyl,NC(Cc1ccccc1)C(=O)NCO,N[CH]Cc1ccccc1 + O=[C]NCO,84.8
chloro,NC(Cl)C(=O)NCO,N[CH]Cl + O=[C]NCO,83.8
vinyl,C=CC(N)C(=O)NCO,C=C[CH]N + O=[C]NCO,68.8
trifluoromethyl,NC(C(=O)NCO)C(F)(F)F,N[CH]C(F)(F)F + O=[C]NCO,79.4

## Proton affinity

substituent,molecule,product,proton affinity (kcal/mol)
methyl,CC1CN(C)CCO1,CC1C[NH+](C)CCO1,226.9
cyclopropyl,CC1CN(C2CC2)CCO1,CC1C[NH+](C2CC2)CCO1,227.0
dimethylamino,CC1CN(N(C)C)CCO1,CC1C[NH+](N(C)C)CCO1,226.3
hydroxy,CC1CN(O)CCO1,CC1C[NH+](O)CCO1,214.3
acetamido,CC(=O)NN1CCOC(C)C1,CC(=O)N[NH+]1CCOC(C)C1,222.4
hydroxymethyl,CC1CN(CO)CCO1,CC1C[NH+](CO)CCO1,224.0
methoxy,CON1CCOC(C)C1,CO[NH+]1CCOC(C)C1,218.3
H,CC1CNCCO1,CC1C[NH2+]CCO1,222.7
ethyl,CCN1CCOC(C)C1,CC[NH+]1CCOC(C)C1,229.4
nitro,CC1CN([N+](=O)[O-])CCO1,CC1C[NH+]([N+](=O)[O-])CCO1,195.3
fluoro,CC1CN(F)CCO1,CC1C[NH+](F)CCO1,205.6
isopropyl,CC1CN(C(C)C)CCO1,CC1C[NH+](C(C)C)CCO1,231.7
tert-butyl,CC1CN(C(C)(C)C)CCO1,CC1C[NH+](C(C)(C)C)CCO1,233.5
ethynyl,C#CN1CCOC(C)C1,C#C[NH+]1CCOC(C)C1,208.4
phenyl,CC1CN(c2ccccc2)CCO1,CC1C[NH+](c2ccccc2)CCO1,226.0
mercapto,CC1CN(S)CCO1,CC1C[NH+](S)CCO1,212.5
methylthio,CSN1CCOC(C)C1,CS[NH+]1CCOC(C)C1,218.5
bromo,CC1CN(Br)CCO1,CC1C[NH+](Br)CCO1,212.6
benzyl,CC1CN(Cc2ccccc2)CCO1,CC1C[NH+](Cc2ccccc2)CCO1,231.0
amino,CC1CN(N)CCO1,CC1C[NH+](N)CCO1,221.5
vinyl,C=CN1CCOC(C)C1,C=C[NH+]1CCOC(C)C1,219.9
acetoxy,CC(=O)ON1CCOC(C)C1,CC(=O)O[NH+]1CCOC(C)C1,221.2
trifluoromethyl,CC1CN(C(F)(F)F)CCO1,CC1C[NH+](C(F)(F)F)CCO1,203.1
aminomethyl,CC1CN(CN)CCO1,CC1C[NH+](CN)CCO1,230.9
cyano,CC1CN(C#N)CCO1,CC1C[NH+](C#N)CCO1,190.7
chloro,CC1CN(Cl)CCO1,CC1C[NH+](Cl)CCO1,209.5